Bond lengths and angles of Fc1cccc(NCBr)c1, calculated (isolated molecules, atoms numbered as in the SMILES, hydrogens last):

| bond | length (Å) |
| --- | --- |
| F1-C2 | 1.342 |
| C2:C3 | 1.380 |
| C3:C4 | 1.392 |
| C4:C5 | 1.385 |
| C5:C6 | 1.398 |
| C6-N7 | 1.398 |
| N7-C8 | 1.395 |
| C8-Br9 | 2.014 |
| C6:C10 | 1.394 |
| C10:C2 | 1.384 |

| angle | value (degrees) |
| --- | --- |
| F1-C2-C3 | 118.9 |
| F1-C2-C10 | 117.7 |
| C3-C2-C10 | 123.4 |
| C2-C3-C4 | 117.4 |
| C3-C4-C5 | 121.0 |
| C4-C5-C6 | 120.3 |
| C5-C6-N7 | 118.6 |
| C5-C6-C10 | 119.6 |
| N7-C6-C10 | 121.8 |
| C6-N7-C8 | 122.5 |
| N7-C8-Br9 | 114.8 |
| C6-C10-C2 | 118.3 |